# Tautomers, computed (gas phase, 298.15 K, ±0.5 kcal/mol)

tautomer A: tautomer B | ΔH (A to B) (kcal/mol) | ΔG (A to B) (kcal/mol) | B at equilibrium (%)
OC(=NCBr)C1=CC=CC(=S)C1: O=C(NCBr)c1cccc(S)c1 | -35.0 | -35.1 | >99
OC(=NCBr)c1cccc(S)c1: O=C(NCBr)c1cccc(S)c1 | -11.6 | -11.7 | >99
O=C(NCBr)C1=CC=CC(=S)C1: O=C(NCBr)c1cccc(S)c1 | -27.5 | -26.6 | >99
C(CCOc1nnsn1)=C1N=c2ccccc2=CN1: c1ccc2nc(CCCOc3nnsn3)ncc2c1 | -29.0 | -28.9 | >99
C1=NC(=CCCOc2nnsn2)Nc2ccccc21: c1ccc2nc(CCCOc3nnsn3)ncc2c1 | -14.4 | -14.3 | >99